Calculated geometry (gas phase, Å, at the energy minimum)

25
C11H11FO2
F -4.941 -1.317 1.077
C -2.926 -0.534 0.157
H -1.216 -1.135 3.559
H -3.629 -1.650 3.279
H 0.838 -0.370 2.786
C 2.336 0.884 -1.122
H -3.429 -0.374 -0.786
C -1.576 -0.247 0.314
C 1.838 1.436 -2.424
H 0.991 2.104 -2.348
C -1.694 -0.965 2.604
C -3.043 -1.258 2.461
C 1.423 0.242 0.929
C -3.635 -1.036 1.232
C 2.393 1.155 -3.600
H 2.004 1.579 -4.513
H 3.254 0.505 -3.672
H 2.751 -0.863 -1.786
O 1.176 0.542 -0.378
C 0.484 -0.189 1.780
H 2.902 1.636 -0.566
H 2.449 0.370 1.249
H -1.018 0.145 -0.520
O 3.199 -0.199 -1.253
C -0.933 -0.459 1.542
SMILES: C=C[C@H](O)O/C=C\c1ccc(F)cc1

21
C7H10F2O2
C -1.621 -1.566 1.859
H -0.483 -2.206 -1.050
C -0.082 0.915 -0.436
H -2.538 -1.482 2.424
H -0.028 0.825 0.642
F 1.332 3.982 -0.658
H -0.722 -1.859 2.381
C 1.901 -1.919 -0.272
H 0.263 3.148 0.799
O 0.737 -1.616 0.483
C 0.019 2.087 -1.059
C -1.604 -1.316 0.553
C -0.380 -1.410 -0.306
C 0.200 3.323 -0.274
F -0.827 4.195 -0.495
H 1.735 -2.803 -0.892
H 2.690 -2.121 0.444
H -0.031 2.170 -2.135
H -2.502 -1.024 0.025
O -0.244 -0.241 -1.125
H 2.185 -1.082 -0.908
SMILES: C=C[C@H](OC)O/C=C/C(F)F

21
C7H10F2O2
F -0.005 4.111 -0.936
O -0.388 -1.770 0.330
H 0.697 -0.112 -1.319
H -2.067 -1.790 1.545
H -2.164 -2.675 0.006
C 0.195 0.718 -0.842
H 0.192 1.941 -2.532
H 1.769 -2.802 0.069
C -0.091 1.844 -1.496
H 2.270 -0.089 1.411
C 1.713 -0.913 0.984
H -1.039 2.825 0.178
C 2.330 -1.983 0.493
H -2.250 -0.899 0.015
C 0.226 -0.733 1.006
C -0.782 2.991 -0.865
C -1.800 -1.773 0.486
O -0.140 0.543 0.464
H 3.408 -2.054 0.511
H -0.144 -0.666 2.034
F -1.929 3.286 -1.543
SMILES: C=C[C@H](OC)O/C=C\C(F)F

23
C8H12O3
H 3.599 -0.845 0.438
H 0.280 2.473 0.739
C -0.455 -0.506 1.128
C 1.535 0.699 0.515
C -3.550 -0.491 0.076
C 0.836 1.920 -0.007
H 0.429 3.261 -1.568
C 0.922 2.350 -1.262
H -2.410 -1.967 -1.057
H -4.477 -0.712 -0.438
O 1.926 -0.110 -0.542
C -0.978 -0.634 -0.092
H 3.071 -1.697 -1.031
H -3.452 0.499 0.502
H 1.480 1.797 -2.002
H 2.412 0.994 1.102
H -0.444 -0.333 -0.979
O -3.058 -1.548 0.905
H 2.166 -1.898 0.487
C 2.734 -1.200 -0.128
H -0.993 -0.850 2.000
O 0.752 0.016 1.486
C -2.326 -1.220 -0.274
SMILES: C=C[C@H](OC)O/C=C/[C@@H]1CO1

22
C8H11NO2
C -0.704 -0.204 0.579
H -1.714 -2.700 2.330
C 0.588 1.521 -0.356
H -1.833 -0.134 2.333
H 1.303 0.410 -2.765
H 2.042 0.460 1.604
H -0.216 0.929 -3.691
O -0.276 1.084 0.697
C -2.022 -2.147 1.441
C -1.511 -0.735 1.493
N -1.168 -3.462 -0.657
C -0.124 1.498 -1.674
C 2.550 0.866 0.730
H -3.113 -2.162 1.428
C -1.550 -2.888 0.271
C 0.349 0.913 -2.771
H -0.342 -0.755 -0.281
H 3.452 0.296 0.532
H 0.824 2.547 -0.057
O 1.739 0.755 -0.429
H 2.810 1.910 0.918
H -1.083 2.000 -1.675
SMILES: C=C[C@H](OC)O/C=C/CC#N

25
C8H14O3
C 0.227 -0.270 -1.033
C -0.618 1.885 1.159
O 0.327 1.081 -0.932
H 1.288 0.929 0.862
H -0.434 2.303 2.140
O -2.390 -2.573 -0.563
H 0.144 -2.821 -1.406
C 0.150 -1.172 -0.050
H 0.827 -3.191 0.177
H -1.384 -4.249 -0.091
C 0.034 -2.639 -0.335
C 2.550 2.708 -0.394
H 0.114 -0.863 0.987
H -1.418 -3.048 1.204
C 0.615 1.630 0.346
H -2.033 1.245 -0.255
O 1.250 2.845 0.158
H 2.984 3.703 -0.416
H 2.507 2.303 -1.404
H 0.215 -0.569 -2.073
H 3.166 2.057 0.232
C -1.854 1.648 0.732
H -2.709 1.865 1.354
H -2.247 -1.623 -0.523
C -1.313 -3.184 0.122
SMILES: C=C[C@H](OC)O/C=C/CCO